Reaction energies (computed, isolated molecules, 298.15 K, machine-learned potential, ±0.7 kcal/mol)

| reaction | heat of reaction (kcal/mol) | ΔG (kcal/mol) |
| --- | --- | --- |
| CC(C)CC=CO + chlorine (ClCl) = CC(C)C(Cl)C=CO + hydrogen chloride (Cl) | -30.8 | -29.6 |
| CN(C)COc1cccc(Cl)c1 + nitric acid (O[N+](=O)[O-]) = CN(C)COc1cc(Cl)cc([N+](=O)[O-])c1 + water (O) | -29.5 | -28.0 |